Bond dissociation enthalpies of COC(=O)C1CCC(C(F)(F)F)CC1, calculated (isolated molecules, 298.15 K, ±0.03 eV)

bond: radicals formed; bond dissociation enthalpy (eV)
C-O: methyl radical ([CH3]) + [O]C(=O)C1CCC(C(F)(F)F)CC1; 3.806
C-O: methoxy radical (C[O]) + O=[C]C1CCC(C(F)(F)F)CC1; 4.358
C-C: CO[C]=O + FC(F)(F)C1CC[CH]CC1; 4.022
C-C: COC(=O)C1CC[CH]CC1 + F[C](F)F; 4.382
C-F: COC(=O)C1CCC([C](F)F)CC1 + fluorine atom ([F]); 5.548
C-H: [CH2]OC(=O)C1CCC(C(F)(F)F)CC1 + hydrogen atom ([H]); 4.314
C-H: COC(=O)[C]1CCC(C(F)(F)F)CC1 + hydrogen atom ([H]); 3.970
C-H: COC(=O)C1[CH]CC(C(F)(F)F)CC1 + hydrogen atom ([H]); 4.335
C-H: COC(=O)C1C[CH]C(C(F)(F)F)CC1 + hydrogen atom ([H]); 4.337
C-H: COC(=O)C1CC[C](C(F)(F)F)CC1 + hydrogen atom ([H]); 4.332